Bond dissociation enthalpy by substituent (computed, gas phase, 298.15 K, from a machine-learned potential, ±2 kJ/mol):

{"substituent": "trimethylsilyl", "molecule": "CC(=O)OC(CC1CC1)[Si](C)(C)C", "product": "[CH3] + C[Si](C)(C)C(CC1CC1)O[C]=O", "bond_dissociation_enthalpy_kj_per_mol": 389}
{"substituent": "mercapto", "molecule": "CC(=O)OC(S)CC1CC1", "product": "[CH3] + O=[C]OC(S)CC1CC1", "bond_dissociation_enthalpy_kj_per_mol": 396}
{"substituent": "dimethylamino", "molecule": "CC(=O)OC(CC1CC1)N(C)C", "product": "[CH3] + CN(C)C(CC1CC1)O[C]=O", "bond_dissociation_enthalpy_kj_per_mol": 385}
{"substituent": "chloromethyl", "molecule": "CC(=O)OC(CCl)CC1CC1", "product": "[CH3] + O=[C]OC(CCl)CC1CC1", "bond_dissociation_enthalpy_kj_per_mol": 396}
{"substituent": "H", "molecule": "CC(=O)OCCC1CC1", "product": "[CH3] + O=[C]OCCC1CC1", "bond_dissociation_enthalpy_kj_per_mol": 393}
{"substituent": "nitro", "molecule": "CC(=O)OC(CC1CC1)[N+](=O)[O-]", "product": "[CH3] + O=[C]OC(CC1CC1)[N+](=O)[O-]", "bond_dissociation_enthalpy_kj_per_mol": 408}
{"substituent": "carboxymethyl", "molecule": "CC(=O)OC(CC(=O)O)CC1CC1", "product": "[CH3] + O=[C]OC(CC(=O)O)CC1CC1", "bond_dissociation_enthalpy_kj_per_mol": 394}
{"substituent": "trifluoromethyl", "molecule": "CC(=O)OC(CC1CC1)C(F)(F)F", "product": "[CH3] + O=[C]OC(CC1CC1)C(F)(F)F", "bond_dissociation_enthalpy_kj_per_mol": 400}

{"substituent": "carboxy", "molecule": "O=CC(O)C(=O)OCC(=O)O", "product": "O=[C]C(O)C=O + [O]CC(=O)O", "bond_dissociation_enthalpy_kj_per_mol": 419}
{"substituent": "aminomethyl", "molecule": "NCCOC(=O)C(O)C=O", "product": "NCC[O] + O=[C]C(O)C=O", "bond_dissociation_enthalpy_kj_per_mol": 421}
{"substituent": "cyclopropyl", "molecule": "O=CC(O)C(=O)OCC1CC1", "product": "O=[C]C(O)C=O + [O]CC1CC1", "bond_dissociation_enthalpy_kj_per_mol": 417}
{"substituent": "amino", "molecule": "NCOC(=O)C(O)C=O", "product": "NC[O] + O=[C]C(O)C=O", "bond_dissociation_enthalpy_kj_per_mol": 416}
{"substituent": "acetoxy", "molecule": "CC(=O)OCOC(=O)C(O)C=O", "product": "CC(=O)OC[O] + O=[C]C(O)C=O", "bond_dissociation_enthalpy_kj_per_mol": 403}
{"substituent": "formyl", "molecule": "O=CCOC(=O)C(O)C=O", "product": "[O]CC=O + O=[C]C(O)C=O", "bond_dissociation_enthalpy_kj_per_mol": 417}
{"substituent": "acetamido", "molecule": "CC(=O)NCOC(=O)C(O)C=O", "product": "CC(=O)NC[O] + O=[C]C(O)C=O", "bond_dissociation_enthalpy_kj_per_mol": 416}
{"substituent": "vinyl", "molecule": "C=CCOC(=O)C(O)C=O", "product": "C=CC[O] + O=[C]C(O)C=O", "bond_dissociation_enthalpy_kj_per_mol": 418}
{"substituent": "methoxycarbonyl", "molecule": "COC(=O)COC(=O)C(O)C=O", "product": "COC(=O)C[O] + O=[C]C(O)C=O", "bond_dissociation_enthalpy_kj_per_mol": 426}
{"substituent": "fluoro", "molecule": "O=CC(O)C(=O)OCF", "product": "O=[C]C(O)C=O + [O]CF", "bond_dissociation_enthalpy_kj_per_mol": 390}
{"substituent": "carbamoyl", "molecule": "NC(=O)COC(=O)C(O)C=O", "product": "NC(=O)C[O] + O=[C]C(O)C=O", "bond_dissociation_enthalpy_kj_per_mol": 416}
{"substituent": "methylsulfonyl", "molecule": "CS(=O)(=O)COC(=O)C(O)C=O", "product": "CS(=O)(=O)C[O] + O=[C]C(O)C=O", "bond_dissociation_enthalpy_kj_per_mol": 418}

{"substituent": "acetyl", "molecule": "CC(=O)c1ccc(C(C)C)cc1", "product": "CC(=O)c1[c]cc(C(C)C)cc1 + [H]", "bond_dissociation_enthalpy_kj_per_mol": 479}
{"substituent": "fluoro", "molecule": "CC(C)c1ccc(F)cc1", "product": "CC(C)c1c[c]c(F)cc1 + [H]", "bond_dissociation_enthalpy_kj_per_mol": 481}
{"substituent": "chloro", "molecule": "CC(C)c1ccc(Cl)cc1", "product": "CC(C)c1c[c]c(Cl)cc1 + [H]", "bond_dissociation_enthalpy_kj_per_mol": 478}
{"substituent": "cyano", "molecule": "CC(C)c1ccc(C#N)cc1", "product": "CC(C)c1c[c]c(C#N)cc1 + [H]", "bond_dissociation_enthalpy_kj_per_mol": 478}
{"substituent": "phenyl", "molecule": "CC(C)c1ccc(-c2ccccc2)cc1", "product": "CC(C)c1c[c]c(-c2ccccc2)cc1 + [H]", "bond_dissociation_enthalpy_kj_per_mol": 470}
{"substituent": "hydroxymethyl", "molecule": "CC(C)c1ccc(CO)cc1", "product": "CC(C)c1c[c]c(CO)cc1 + [H]", "bond_dissociation_enthalpy_kj_per_mol": 471}
{"substituent": "benzyl", "molecule": "CC(C)c1ccc(Cc2ccccc2)cc1", "product": "CC(C)c1c[c]c(Cc2ccccc2)cc1 + [H]", "bond_dissociation_enthalpy_kj_per_mol": 470}
{"substituent": "cyclopropyl", "molecule": "CC(C)c1ccc(C2CC2)cc1", "product": "CC(C)c1c[c]c(C2CC2)cc1 + [H]", "bond_dissociation_enthalpy_kj_per_mol": 468}
{"substituent": "amino", "molecule": "CC(C)c1ccc(N)cc1", "product": "CC(C)c1c[c]c(N)cc1 + [H]", "bond_dissociation_enthalpy_kj_per_mol": 472}
{"substituent": "dimethylamino", "molecule": "CC(C)c1ccc(N(C)C)cc1", "product": "CC(C)c1c[c]c(N(C)C)cc1 + [H]", "bond_dissociation_enthalpy_kj_per_mol": 464}
{"substituent": "tert-butyl", "molecule": "CC(C)c1ccc(C(C)(C)C)cc1", "product": "CC(C)c1c[c]c(C(C)(C)C)cc1 + [H]", "bond_dissociation_enthalpy_kj_per_mol": 464}
{"substituent": "vinyl", "molecule": "C=Cc1ccc(C(C)C)cc1", "product": "C=Cc1[c]cc(C(C)C)cc1 + [H]", "bond_dissociation_enthalpy_kj_per_mol": 472}